# Calculated geometry and vibrations (gas phase, Å, at the energy minimum)

## CO/C=C/C=C\C=C/c1ccco1, C11H12O2

25
C11H12O2
C -1.383 -1.074 -4.627
O -1.408 -2.358 -4.030
C -1.081 -2.407 -2.724
C -0.719 -1.387 -1.927
C -0.404 -1.623 -0.534
C -0.001 -0.704 0.375
C 0.203 0.696 0.084
C 0.587 1.672 0.937
C 0.881 1.607 2.345
C 1.289 2.594 3.198
C 1.432 1.995 4.484
C 1.103 0.690 4.324
O 0.766 0.432 3.033
H -1.679 -1.214 -5.661
H -2.085 -0.403 -4.128
H -0.380 -0.646 -4.584
H -1.140 -3.421 -2.351
H -0.661 -0.383 -2.319
H -0.507 -2.648 -0.196
H 0.187 -1.039 1.383
H 0.040 1.012 -0.939
H 0.702 2.670 0.535
H 1.462 3.621 2.926
H 1.737 2.467 5.400
H 1.059 -0.148 4.995

Harmonic vibrations (cm^-1): 25, 49, 67, 83, 116, 161, 196, 243, 265, 269, 298, 352, 413, 521, 523, 605, 621, 676, 680, 744, 767, 770, 808, 825, 841, 878, 901, 941, 946, 977, 983, 1005, 1018, 1038, 1106, 1151, 1184, 1184, 1200, 1234, 1242, 1255, 1281, 1310, 1320, 1362, 1404, 1430, 1460, 1476, 1503, 1515, 1532, 1584, 1636, 1668, 1685, 3023, 3092, 3152, 3164, 3164, 3184, 3195, 3215, 3222, 3258, 3269, 3292
Zero-point energy: 535.7 kJ/mol
Entropy at 298.15 K (vibrations below 60 cm^-1 counted as 60): 469.7 J/(mol K)
Rotational constants (GHz): 3.326, 0.239, 0.223

## CO/C=C/C=C\C=C\c1ccco1, C11H12O2

25
C11H12O2
C -4.092 -0.671 1.335
O -3.823 -2.007 1.718
C -2.559 -2.434 1.523
C -1.528 -1.744 1.005
C -0.230 -2.368 0.865
C 0.886 -1.793 0.364
C 0.988 -0.440 -0.127
C 2.136 0.078 -0.610
C 2.288 1.420 -1.104
C 3.365 2.083 -1.618
C 2.918 3.401 -1.938
C 1.607 3.443 -1.597
O 1.203 2.248 -1.088
H -5.140 -0.498 1.554
H -3.908 -0.529 0.269
H -3.474 0.026 1.904
H -2.446 -3.460 1.846
H -1.657 -0.721 0.686
H -0.159 -3.397 1.200
H 1.790 -2.389 0.322
H 0.110 0.192 -0.108
H 3.031 -0.530 -0.642
H 4.350 1.672 -1.748
H 3.491 4.206 -2.363
H 0.855 4.208 -1.649

Harmonic vibrations (cm^-1): 40, 43, 57, 102, 124, 170, 179, 247, 268, 287, 289, 353, 355, 458, 501, 604, 609, 665, 680, 743, 776, 776, 809, 840, 867, 877, 899, 940, 947, 973, 982, 1002, 1031, 1056, 1104, 1169, 1183, 1186, 1200, 1229, 1252, 1264, 1292, 1296, 1306, 1338, 1363, 1426, 1448, 1476, 1503, 1515, 1528, 1592, 1642, 1675, 1689, 3024, 3092, 3148, 3164, 3168, 3169, 3182, 3194, 3212, 3258, 3269, 3292
Zero-point energy: 534.7 kJ/mol
Entropy at 298.15 K (vibrations below 60 cm^-1 counted as 60): 472.0 J/(mol K)
Rotational constants (GHz): 1.736, 0.271, 0.235

## CO/C=C/C=C/C=C/c1ccncc1, C12H13NO

27
C12H13NO
C 0.044 -2.118 -5.539
O 1.353 -1.814 -5.088
C 1.446 -1.323 -3.838
C 0.447 -1.078 -2.972
C 0.722 -0.548 -1.658
C -0.220 -0.268 -0.734
C 0.089 0.251 0.575
C -0.842 0.522 1.510
C -0.585 1.038 2.851
C 0.683 1.393 3.321
C 0.821 1.870 4.614
N -0.194 2.023 5.473
C -1.404 1.687 5.022
C -1.646 1.200 3.744
H 0.152 -2.493 -6.551
H -0.413 -2.880 -4.907
H -0.581 -1.224 -5.540
H 2.477 -1.130 -3.576
H -0.584 -1.270 -3.234
H 1.764 -0.371 -1.407
H -1.266 -0.438 -0.969
H 1.139 0.413 0.794
H -1.884 0.340 1.267
H 1.559 1.308 2.693
H 1.799 2.147 4.986
H -2.223 1.815 5.718
H -2.654 0.947 3.446

Harmonic vibrations (cm^-1): 25, 38, 44, 91, 125, 147, 188, 224, 258, 260, 278, 332, 366, 384, 410, 462, 508, 538, 625, 660, 678, 746, 803, 831, 859, 866, 875, 894, 933, 968, 980, 980, 1003, 1007, 1017, 1089, 1108, 1159, 1176, 1184, 1192, 1229, 1241, 1251, 1262, 1271, 1298, 1324, 1331, 1350, 1364, 1392, 1446, 1477, 1504, 1515, 1530, 1595, 1637, 1647, 1675, 1692, 3025, 3095, 3136, 3145, 3146, 3156, 3166, 3170, 3172, 3190, 3193, 3195, 3202
Zero-point energy: 582.2 kJ/mol
Entropy at 298.15 K (vibrations below 60 cm^-1 counted as 60): 485.1 J/(mol K)
Rotational constants (GHz): 3.765, 0.163, 0.156

## CO/C=C/C=C/C=C\c1ccncc1, C12H13NO

27
C12H13NO
C -2.010 -1.310 -4.450
O -1.530 -2.584 -4.060
C -0.892 -2.636 -2.876
C -0.645 -1.622 -2.027
C 0.055 -1.852 -0.785
C 0.354 -0.886 0.109
C 1.078 -1.159 1.329
C 1.389 -0.285 2.308
C 0.990 1.125 2.390
C 1.887 2.078 2.878
C 1.497 3.408 2.958
N 0.287 3.853 2.609
C -0.577 2.935 2.166
C -0.282 1.584 2.041
H -2.488 -1.447 -5.413
H -2.735 -0.934 -3.726
H -1.189 -0.598 -4.542
H -0.572 -3.645 -2.653
H -0.963 -0.613 -2.249
H 0.351 -2.873 -0.567
H 0.068 0.136 -0.108
H 1.443 -2.175 1.440
H 2.021 -0.636 3.115
H 2.883 1.787 3.181
H 2.190 4.155 3.324
H -1.562 3.300 1.903
H -1.044 0.895 1.707

Harmonic vibrations (cm^-1): 31, 43, 57, 88, 118, 173, 205, 224, 238, 259, 290, 373, 390, 393, 430, 470, 504, 560, 643, 674, 710, 750, 768, 816, 832, 864, 880, 892, 941, 977, 979, 983, 1004, 1007, 1019, 1090, 1096, 1108, 1180, 1184, 1191, 1220, 1233, 1243, 1251, 1276, 1287, 1328, 1332, 1359, 1368, 1438, 1451, 1478, 1504, 1515, 1529, 1590, 1629, 1646, 1674, 1688, 3025, 3095, 3136, 3145, 3166, 3168, 3170, 3171, 3172, 3192, 3193, 3195, 3204
Zero-point energy: 583.2 kJ/mol
Entropy at 298.15 K (vibrations below 60 cm^-1 counted as 60): 483.4 J/(mol K)
Rotational constants (GHz): 1.523, 0.229, 0.204

## CO/C=C/C=C\C=C/c1ccncc1, C12H13NO

27
C12H13NO
C -2.326 -3.766 -2.758
O -2.631 -4.156 -1.430
C -2.190 -3.336 -0.458
C -1.496 -2.192 -0.596
C -1.106 -1.435 0.574
C -0.425 -0.267 0.590
C -0.017 0.468 -0.588
C 0.755 1.573 -0.626
C 1.428 2.230 0.500
C 1.542 3.622 0.521
C 2.181 4.242 1.584
N 2.724 3.585 2.613
C 2.636 2.253 2.578
C 2.014 1.538 1.563
H -2.752 -4.527 -3.402
H -1.246 -3.716 -2.907
H -2.770 -2.797 -2.987
H -2.467 -3.714 0.517
H -1.220 -1.833 -1.575
H -1.392 -1.862 1.529
H -0.203 0.171 1.554
H -0.418 0.132 -1.536
H 0.877 2.066 -1.584
H 1.127 4.216 -0.282
H 2.265 5.321 1.612
H 3.095 1.727 3.406
H 2.014 0.458 1.587

Harmonic vibrations (cm^-1): 24, 40, 63, 84, 105, 168, 193, 237, 245, 268, 300, 350, 387, 397, 454, 482, 578, 589, 635, 675, 724, 758, 771, 809, 813, 842, 863, 891, 950, 982, 983, 984, 1003, 1006, 1010, 1031, 1091, 1108, 1154, 1183, 1201, 1219, 1235, 1243, 1256, 1270, 1293, 1310, 1360, 1364, 1404, 1440, 1472, 1485, 1504, 1515, 1530, 1589, 1618, 1645, 1669, 1685, 3025, 3095, 3151, 3154, 3166, 3170, 3171, 3174, 3191, 3191, 3194, 3207, 3215
Zero-point energy: 584.0 kJ/mol
Entropy at 298.15 K (vibrations below 60 cm^-1 counted as 60): 481.4 J/(mol K)
Rotational constants (GHz): 2.637, 0.206, 0.195

## COC/C=C/C=C\C=C\Br, C8H11BrO

21
C8H11BrO
C -1.553 -1.273 3.164
O -1.107 -0.755 1.932
C -2.180 -0.302 1.148
C -1.688 0.237 -0.152
C -0.402 0.275 -0.521
C 0.021 0.813 -1.799
C 1.290 0.889 -2.251
C 2.467 0.443 -1.532
C 3.692 0.558 -2.056
Br 5.237 -0.008 -1.150
H -0.677 -1.609 3.710
H -2.231 -2.118 3.014
H -2.072 -0.507 3.749
H -2.887 -1.123 0.964
H -2.738 0.479 1.684
H -2.454 0.617 -0.821
H 0.339 -0.111 0.166
H -0.767 1.189 -2.442
H 1.461 1.320 -3.230
H 2.355 0.007 -0.549
H 3.893 0.979 -3.029

Harmonic vibrations (cm^-1): 40, 49, 77, 111, 122, 151, 186, 231, 253, 256, 268, 370, 376, 465, 625, 653, 737, 782, 807, 843, 934, 947, 983, 1013, 1040, 1046, 1073, 1164, 1175, 1188, 1214, 1239, 1265, 1268, 1295, 1310, 1345, 1423, 1445, 1482, 1501, 1505, 1522, 1603, 1661, 1702, 2958, 2979, 2997, 3053, 3145, 3150, 3151, 3171, 3189, 3204, 3212
Zero-point energy: 448.3 kJ/mol
Entropy at 298.15 K (vibrations below 60 cm^-1 counted as 60): 464.8 J/(mol K)
Rotational constants (GHz): 1.560, 0.249, 0.215